# Geometry, calculated (gas phase, Å, at the energy minimum)

## N#CCC[SiH2]O, C3H7NOSi

Rotational constants (GHz): 4.107, 2.294, 1.592

13
C3H7NOSi
H 0.37 1.17 -1.83
C -0.94 -0.41 -0.05
H -1.41 -0.34 0.93
H 0.59 -1.62 -1.02
C 1.32 -0.95 0.80
H -1.70 -0.77 -0.74
N 2.17 -0.47 1.43
Si -0.43 1.32 -0.59
H -0.12 -2.39 0.39
H -1.63 2.12 -0.85
C 0.21 -1.43 -0.01
O 0.41 2.11 0.58
H 1.17 1.67 0.96

## C[C@H](c1cnon1)c1ccn(C#C/C=N/O)n1, C10H9N5O2

Rotational constants (GHz): 1.020, 0.171, 0.159

26
C10H9N5O2
H 0.43 3.34 1.08
C 1.35 2.76 1.02
C -1.62 -0.85 -1.27
N 4.18 -0.56 1.01
H 2.70 -0.11 -0.38
H 1.03 1.68 2.86
H -4.55 -3.43 -4.88
N 3.25 0.50 2.77
C 1.20 1.46 1.81
H -1.97 -1.46 -4.47
C 3.06 -0.01 0.63
C -2.50 -1.76 -3.57
C 0.05 0.63 1.31
H 2.17 3.35 1.42
H -2.64 -1.24 1.23
H -1.11 0.04 3.13
N -1.19 -0.40 -0.08
O -3.78 -2.86 -4.96
N -0.07 0.38 0.01
O 4.31 -0.25 2.34
C 2.47 0.66 1.74
N -3.53 -2.52 -3.63
C -0.97 0.01 2.06
H 1.54 2.55 -0.03
C -1.75 -0.64 1.15
C -2.05 -1.29 -2.31

## C[C@H](c1cnon1)c1ccn(C#C/C=N\O)n1, C10H9N5O2

Rotational constants (GHz): 1.071, 0.184, 0.173

26
C10H9N5O2
C -0.87 -1.46 1.17
H -2.90 0.79 -1.43
C -1.61 2.38 -0.97
H -0.86 -2.18 1.97
H 4.80 -1.80 1.24
C 2.63 -1.80 1.33
N 0.11 -0.11 -0.37
H 0.60 2.67 -0.60
H -0.19 0.93 -2.84
N -0.68 4.28 -0.33
H -2.93 -0.90 0.67
C -0.41 3.05 -0.63
H -1.46 -0.26 -3.16
C -1.87 -0.81 0.51
N 0.31 -1.02 0.63
H 3.34 -4.23 3.83
H -1.74 1.45 -3.53
C -1.27 0.76 -2.83
C 3.93 -2.23 1.72
C -1.83 0.97 -1.42
N 4.18 -3.11 2.62
C 1.55 -1.41 0.98
O 3.01 -3.60 3.19
N -2.60 3.23 -0.86
O -2.03 4.41 -0.46
C -1.21 0.01 -0.44